# Calculated electron affinities of radicals (isolated molecules, 298.15 K, machine-learned potential, ±0.03 eV)

radical,anion,electron affinity (eV)
COc1ccc2ccc(C([NH])=O)cc2n1,COc1ccc2ccc(C([NH-])=O)cc2n1,3.156